# Electron affinities of radicals, calculated (gas phase, 298.15 K, ±2 kJ/mol)

radical: anion; electron affinity (kJ/mol)
[CH2]C(=O)ON1CCN(C)CC1: [CH2-]C(=O)ON1CCN(C)CC1; 175.5
[CH2]C(=O)ON1CCN(C2CC2)CC1: [CH2-]C(=O)ON1CCN(C2CC2)CC1; 176.3
[CH2]C(=O)ON1CCN(C(N)=O)CC1: [CH2-]C(=O)ON1CCN(C(N)=O)CC1; 192.3
CC(=O)ON1CCN(C([NH])=O)CC1: CC(=O)ON1CCN(C([NH-])=O)CC1; 285.4